Distorted molecules, calculated positions (Å) and forces (kJ/mol/Å, ±0.9). Atoms in the order of the SMILES, hydrogens last

# C=C(C)CC(=O)CC#N

Energy above the relaxed shape: 447.2 kJ/mol

atom x y z Fx Fy Fz
C1 0.224 0.214 -2.049 -293.2 130.4 274.0
C2 0.726 0.382 -0.851 214.0 81.7 570.8
C3 2.101 -0.085 -0.264 -24.5 618.9 -903.4
C4 0.064 1.158 0.527 -398.3 -20.4 -853.7
C5 -0.376 0.300 1.494 -85.6 -489.0 382.4
O6 -0.036 0.243 2.665 -49.0 49.9 -141.0
C7 -1.431 -1.138 1.040 996.5 40.7 345.0
C8 -2.348 -0.731 0.301 -913.8 263.6 -697.2
N9 -3.236 -0.557 -0.436 46.4 49.4 27.7
H10 0.713 -0.270 -2.765 201.4 -181.5 -271.2
H11 -0.841 0.365 -2.161 3.7 50.4 -39.8
H12 2.746 0.815 -0.034 -58.1 -54.1 -73.6
H13 2.517 -0.615 -1.081 110.5 -89.3 -20.7
H14 2.106 -0.488 0.563 -77.7 -471.0 771.6
H15 0.466 2.030 0.810 232.4 260.1 111.9
H16 -0.907 1.555 -0.080 141.0 -78.5 155.4
H17 -1.654 -1.300 2.007 -74.1 -138.0 299.5
H18 -0.795 -1.828 0.489 28.4 -23.3 62.2

Bond to hydrogen, length, relaxed length, force on H away from its neighbour:
C1–H10 0.993 1.081 383.2
C1–H11 1.081 1.081 7.5
C3–H12 1.131 1.092 -91.2
C3–H13 1.059 1.088 104.1
C3–H14 0.920 1.091 899.5
C4–H15 1.001 1.089 351.5
C4–H16 1.212 1.091 -216.5
C7–H17 1.006 1.086 326.7
C7–H18 1.088 1.092 -0.1

# C=C(/C=C\S)c1ccc(F)cc1

Energy above the relaxed shape: 139.4 kJ/mol

atom x y z Fx Fy Fz
C1 -0.131 1.108 1.929 -1.9 1.7 -1.4
C2 -0.425 0.700 0.684 -1.5 -1.6 12.5
C3 -1.286 1.482 -0.213 -0.2 0.5 -1.6
C4 -1.302 2.817 -0.349 0.9 -0.8 -0.9
S5 -0.292 3.944 0.538 -0.9 0.2 -1.1
C6 0.110 -0.569 0.138 -35.6 67.7 53.0
C7 0.301 -1.687 0.956 -1.6 1.9 4.3
C8 0.821 -2.869 0.447 6.9 -61.0 61.9
C9 1.141 -2.924 -0.898 19.8 -321.8 411.9
F10 1.639 -4.067 -1.399 -12.0 58.7 -36.3
C11 0.905 -1.830 -1.535 293.7 -115.5 -1135.4
C12 0.436 -0.672 -1.216 -198.5 378.8 302.4
H13 0.550 0.548 2.554 0.1 -0.1 0.5
H14 -0.576 1.998 2.351 1.4 0.2 0.0
H15 -1.954 0.920 -0.856 0.4 1.0 1.0
H16 -1.987 3.269 -1.052 -0.3 0.4 0.6
H17 -0.509 4.975 -0.285 0.3 -1.2 1.1
H18 0.019 -1.636 1.998 0.5 0.2 -1.1
H19 0.965 -3.740 1.068 -3.5 1.7 12.8
H20 1.222 -1.932 -2.787 -81.4 18.1 333.2
H21 0.298 0.184 -1.862 13.5 -29.1 -17.3

Bond to hydrogen, length, relaxed length, force on H away from its neighbour:
C1–H13 1.081 1.081 0.4
C1–H14 1.081 1.081 -0.4
C3–H15 1.084 1.084 -1.4
C4–H16 1.081 1.081 0.0
S5–H17 1.337 1.337 -1.7
C7–H18 1.081 1.081 -1.2
C8–H19 1.079 1.079 5.5
C11–H20 1.296 1.079 -343.3
C12–H21 1.081 1.081 -14.4

# CN(C)[C@@H]1NC(=O)[C@H]1[C@@H]1CO1

Energy above the relaxed shape: 138.9 kJ/mol

atom x y z Fx Fy Fz
C1 -2.114 0.719 -1.218 93.5 643.2 417.7
N2 -1.339 0.504 0.043 299.8 37.4 -363.0
C3 -2.034 -0.160 1.015 -272.4 -68.9 178.4
C4 -0.077 -0.189 -0.325 -11.1 189.2 -191.4
N5 -0.111 -1.669 -0.629 4.8 35.6 -17.6
C6 0.936 -1.897 0.255 55.4 -175.2 86.8
O7 1.577 -2.887 0.574 -84.2 123.4 -74.0
C8 0.989 -0.424 0.753 -130.7 -134.0 -60.7
C9 2.282 0.198 0.586 217.8 265.5 -218.6
C10 2.483 1.614 0.136 -402.8 -258.7 -228.9
O11 2.706 0.452 -0.820 3.7 98.8 217.6
H12 -2.437 -0.096 -1.601 -211.2 -544.4 -260.0
H13 -2.992 1.394 -0.940 86.7 -97.7 -34.0
H14 -1.542 1.312 -1.915 37.2 -9.8 -15.5
H15 -1.456 -0.250 1.914 30.5 -28.3 41.4
H16 -2.902 0.451 1.286 3.9 -0.8 10.9
H17 -2.474 -1.131 0.743 35.2 -17.1 -7.4
H18 0.427 0.379 -1.199 -105.8 -80.0 125.7
H19 -0.471 -2.191 -1.478 90.3 85.4 164.0
H20 0.656 -0.248 1.755 -37.8 -28.7 61.3
H21 3.145 -0.071 1.151 5.4 -101.4 56.8
H22 3.271 2.222 0.393 181.0 83.6 48.4
H23 1.536 2.113 -0.208 110.6 -17.1 61.9

Bond to hydrogen, length, relaxed length, force on H away from its neighbour:
C1–H12 0.957 1.100 639.2
C1–H13 1.142 1.088 -132.7
C1–H14 1.079 1.090 24.3
C3–H15 1.073 1.088 53.5
C3–H16 1.096 1.087 -0.8
C3–H17 1.100 1.097 2.8
C4–H18 1.158 1.089 -180.2
N5–H19 1.060 1.008 -204.1
C8–H20 1.070 1.088 64.4
C9–H21 1.066 1.084 60.1
C10–H22 1.028 1.082 200.3
C10–H23 1.124 1.083 -119.7